Vibrations (calculated, gas phase, harmonic):

**C=C(CC)CO/C=C\c1ccc(C(F)(F)F)cc1, C14H15F3O**

Vibrational wavenumbers, cm⁻¹: 2, 9, 27, 43, 54, 81, 90, 114, 169, 199, 216, 266, 276, 286, 307, 351, 376, 404, 409, 414, 466, 472, 552, 570, 584, 603, 611, 642, 707, 742, 748, 774, 789, 792, 808, 829, 852, 867, 932, 936, 966, 977, 987, 996, 1033, 1036, 1048, 1092, 1106, 1115, 1126, 1136, 1171, 1202, 1210, 1228, 1256, 1283, 1302, 1313, 1339, 1351, 1361, 1389, 1405, 1420, 1439, 1455, 1464, 1484, 1503, 1508, 1518, 1557, 1616, 1665, 1701, 1704, 3020, 3040, 3043, 3056, 3106, 3117, 3124, 3149, 3163, 3180, 3190, 3204, 3209, 3239, 3241
Zero-point energy: 7.124 eV
Entropy at 298.15 K (vibrations below 60 cm^-1 counted as 60): 566.7 J/(mol K)
Rotational constants (GHz): 0.976, 0.142, 0.136

**CC(=O)OCC[C@H](Br)C#N, C6H8BrNO2**

Vibrational wavenumbers, cm⁻¹: 34, 66, 96, 114, 130, 147, 173, 245, 304, 347, 414, 429, 470, 580, 610, 656, 701, 814, 856, 927, 951, 1014, 1060, 1078, 1104, 1136, 1201, 1260, 1273, 1307, 1350, 1395, 1410, 1431, 1476, 1482, 1488, 1496, 1800, 2291, 3059, 3064, 3087, 3112, 3120, 3143, 3150, 3183
Zero-point energy: 3.722 eV
Entropy at 298.15 K (vibrations below 60 cm^-1 counted as 60): 443.2 J/(mol K)
Rotational constants (GHz): 1.809, 0.533, 0.484

**F/C(=C\c1ccccc1)C1CC1, C11H11F**

Vibrational wavenumbers, cm⁻¹: 27, 65, 76, 122, 195, 225, 305, 323, 410, 427, 480, 525, 621, 627, 658, 704, 767, 788, 832, 842, 852, 854, 873, 934, 939, 960, 989, 1006, 1017, 1053, 1056, 1082, 1090, 1107, 1130, 1173, 1181, 1204, 1208, 1226, 1248, 1318, 1350, 1370, 1427, 1473, 1484, 1516, 1533, 1624, 1650, 1738, 3152, 3158, 3162, 3171, 3184, 3190, 3194, 3207, 3241, 3241, 3254
Zero-point energy: 5.135 eV
Entropy at 298.15 K (vibrations below 60 cm^-1 counted as 60): 426.5 J/(mol K)
Rotational constants (GHz): 2.573, 0.463, 0.405

**CCCOCN(C)C, C6H15NO**

Vibrational wavenumbers, cm⁻¹: 41, 56, 111, 144, 173, 218, 237, 252, 293, 321, 397, 443, 484, 581, 778, 864, 908, 931, 983, 1051, 1057, 1076, 1103, 1123, 1128, 1154, 1183, 1198, 1240, 1282, 1315, 1346, 1363, 1381, 1396, 1416, 1442, 1446, 1473, 1486, 1488, 1501, 1503, 1513, 1516, 1518, 1527, 1531, 2964, 2988, 2993, 2997, 3001, 3033, 3039, 3042, 3080, 3081, 3083, 3112, 3120, 3122, 3132
Zero-point energy: 5.750 eV
Entropy at 298.15 K (vibrations below 60 cm^-1 counted as 60): 415.7 J/(mol K)
Rotational constants (GHz): 3.800, 0.963, 0.898

**Cc1cccc2c(O)cccc12, C11H10O**

Vibrational wavenumbers, cm⁻¹: 103, 166, 196, 219, 258, 274, 342, 362, 463, 471, 483, 504, 525, 540, 597, 651, 657, 740, 794, 795, 823, 870, 873, 919, 920, 976, 992, 1019, 1064, 1079, 1104, 1156, 1181, 1191, 1228, 1259, 1270, 1304, 1382, 1412, 1419, 1447, 1469, 1494, 1504, 1510, 1564, 1636, 1644, 1678, 3034, 3096, 3127, 3168, 3173, 3194, 3195, 3214, 3220, 3841
Zero-point energy: 4.884 eV
Entropy at 298.15 K (vibrations below 60 cm^-1 counted as 60): 395.7 J/(mol K)
Rotational constants (GHz): 1.548, 0.924, 0.580

**COC(=O)[C@H](CO)Cc1ccc(F)cc1, C11H13FO3**

Vibrational wavenumbers, cm⁻¹: 32, 38, 52, 59, 110, 142, 153, 177, 200, 235, 282, 318, 342, 382, 389, 423, 427, 485, 529, 551, 627, 645, 704, 723, 742, 809, 832, 836, 857, 870, 904, 956, 959, 985, 1012, 1036, 1044, 1080, 1114, 1132, 1178, 1185, 1191, 1207, 1221, 1238, 1263, 1265, 1313, 1321, 1335, 1359, 1398, 1404, 1447, 1452, 1481, 1496, 1497, 1508, 1513, 1553, 1644, 1659, 1769, 3026, 3056, 3060, 3069, 3111, 3112, 3153, 3174, 3184, 3186, 3215, 3216, 3782
Zero-point energy: 6.164 eV
Entropy at 298.15 K (vibrations below 60 cm^-1 counted as 60): 506.0 J/(mol K)
Rotational constants (GHz): 1.435, 0.270, 0.239